Reaction enthalpies from bond strengths (computed, isolated molecules, 298.15 K, bond dissociation enthalpies in kJ/mol, machine-learned potential, ±2 kJ/mol):

CC(CC(N)=O)[N+](=O)[O-] + C → CC(=O)CC(C)[N+](=O)[O-] + N: ΔH 48.0 kJ/mol
  broken: C-N in CC(CC(N)=O)[N+](=O)[O-] 421.6, C-H in C 438.0
  formed: C-C in CC(=O)CC(C)[N+](=O)[O-] 363.0, N-H in N 448.6

CC(CC1CC1)C1CC1 + [H][H] → C1CC1CCC1CC1 + C: ΔH -45.5 kJ/mol
  broken: C-C in CC(CC1CC1)C1CC1 363.8, H-H in [H][H] 435.4
  formed: C-H in C1CC1CCC1CC1 406.7, C-H in C 438.0